Calculated effects of one substituent (gas phase, 298.15 K, machine-learned potential, ±2 kJ/mol)

**Bond dissociation enthalpy**

{"substituent": "mercapto", "molecule": "O=C(O)CCSC(=O)CS", "product": "O=C(O)CC[S] + O=[C]CS", "bond_dissociation_enthalpy_kj_per_mol": 318.8}
{"substituent": "ethynyl", "molecule": "C#CCC(=O)SCCC(=O)O", "product": "C#CC[C]=O + O=C(O)CC[S]", "bond_dissociation_enthalpy_kj_per_mol": 318.8}
{"substituent": "dimethylphosphino", "molecule": "CP(C)CC(=O)SCCC(=O)O", "product": "CP(C)C[C]=O + O=C(O)CC[S]", "bond_dissociation_enthalpy_kj_per_mol": 320.1}
{"substituent": "methylthio", "molecule": "CSCC(=O)SCCC(=O)O", "product": "CSC[C]=O + O=C(O)CC[S]", "bond_dissociation_enthalpy_kj_per_mol": 320.5}
{"substituent": "methoxycarbonyl", "molecule": "COC(=O)CC(=O)SCCC(=O)O", "product": "COC(=O)C[C]=O + O=C(O)CC[S]", "bond_dissociation_enthalpy_kj_per_mol": 320.7}
{"substituent": "carboxy", "molecule": "O=C(O)CCSC(=O)CC(=O)O", "product": "O=C(O)CC[S] + O=[C]CC(=O)O", "bond_dissociation_enthalpy_kj_per_mol": 321.5}
{"substituent": "4-cyanophenyl", "molecule": "N#Cc1ccc(CC(=O)SCCC(=O)O)cc1", "product": "N#Cc1ccc(C[C]=O)cc1 + O=C(O)CC[S]", "bond_dissociation_enthalpy_kj_per_mol": 324.6}

**Proton affinity**

{"substituent": "cyano", "molecule": "N#CCOCCl", "product": "N#CC[OH+]CCl", "proton_affinity_kj_per_mol": 687.9}
{"substituent": "trifluoromethyl", "molecule": "FC(F)(F)COCCl", "product": "FC(F)(F)C[OH+]CCl", "proton_affinity_kj_per_mol": 709.5}
{"substituent": "chloro", "molecule": "ClCOCCl", "product": "ClC[OH+]CCl", "proton_affinity_kj_per_mol": 712.6}
{"substituent": "difluoromethyl", "molecule": "FC(F)COCCl", "product": "FC(F)C[OH+]CCl", "proton_affinity_kj_per_mol": 733.8}
{"substituent": "cyanomethyl", "molecule": "N#CCCOCCl", "product": "N#CCC[OH+]CCl", "proton_affinity_kj_per_mol": 742.1}
{"substituent": "ethynyl", "molecule": "C#CCOCCl", "product": "C#CC[OH+]CCl", "proton_affinity_kj_per_mol": 749.9}
{"substituent": "H", "molecule": "COCCl", "product": "C[OH+]CCl", "proton_affinity_kj_per_mol": 750.5}
{"substituent": "methyl", "molecule": "CCOCCl", "product": "CC[OH+]CCl", "proton_affinity_kj_per_mol": 765.5}
{"substituent": "4-(trifluoromethyl)phenyl", "molecule": "FC(F)(F)c1ccc(COCCl)cc1", "product": "FC(F)(F)c1ccc(C[OH+]CCl)cc1", "proton_affinity_kj_per_mol": 767.4}
{"substituent": "phenoxy", "molecule": "ClCOCOc1ccccc1", "product": "ClC[OH+]COc1ccccc1", "proton_affinity_kj_per_mol": 767.8}
{"substituent": "methylthio", "molecule": "CSCOCCl", "product": "CSC[OH+]CCl", "proton_affinity_kj_per_mol": 771.7}
{"substituent": "formyl", "molecule": "O=CCOCCl", "product": "O=CC[OH+]CCl", "proton_affinity_kj_per_mol": 771.8}
{"substituent": "methoxy", "molecule": "COCOCCl", "product": "COC[OH+]CCl", "proton_affinity_kj_per_mol": 772.8}
{"substituent": "carboxy", "molecule": "O=C(O)COCCl", "product": "O=C(O)C[OH+]CCl", "proton_affinity_kj_per_mol": 773.2}
{"substituent": "ethyl", "molecule": "CCCOCCl", "product": "CCC[OH+]CCl", "proton_affinity_kj_per_mol": 774.6}
{"substituent": "vinyl", "molecule": "C=CCOCCl", "product": "C=CC[OH+]CCl", "proton_affinity_kj_per_mol": 775.0}
{"substituent": "tert-butyl", "molecule": "CC(C)(C)COCCl", "product": "CC(C)(C)C[OH+]CCl", "proton_affinity_kj_per_mol": 778.8}
{"substituent": "cyclopropyl", "molecule": "ClCOCC1CC1", "product": "ClC[OH+]CC1CC1", "proton_affinity_kj_per_mol": 790.6}
{"substituent": "phenyl", "molecule": "ClCOCc1ccccc1", "product": "ClC[OH+]Cc1ccccc1", "proton_affinity_kj_per_mol": 791.1}
{"substituent": "benzyl", "molecule": "ClCOCCc1ccccc1", "product": "ClC[OH+]CCc1ccccc1", "proton_affinity_kj_per_mol": 809.0}